## Computed bonds broken and formed (gas phase, 298.15 K, bond dissociation enthalpies in kcal/mol, from a machine-learned potential, ±0.5 kcal/mol)

C#Cc1cccc(NCBr)c1 + Cl (hydrogen chloride) → C#Cc1cc(Cl)cc(NCBr)c1 + [H][H] (hydrogen); broken C-H in C#Cc1cccc(NCBr)c1 113.0, Cl-H in Cl (hydrogen chloride) 103.0; formed C-Cl in C#Cc1cc(Cl)cc(NCBr)c1 96.7, H-H in [H][H] (hydrogen) 104.1; ΔH 216.0 - 200.8 = 15.2 kcal/mol